Computed geometry and vibrations of O=C(OCO)c1cccc(C2CC2)c1, C11H12O3 (isolated molecules, Å, at the energy minimum):

Frequencies (harmonic, cm-1): 40, 48, 73, 102, 157, 166, 183, 211, 291, 343, 348, 360, 436, 493, 536, 554, 558, 595, 689, 702, 768, 778, 803, 831, 834, 861, 902, 945, 948, 948, 980, 1004, 1015, 1052, 1064, 1073, 1076, 1105, 1129, 1134, 1146, 1188, 1207, 1208, 1245, 1310, 1322, 1328, 1346, 1400, 1421, 1462, 1475, 1476, 1520, 1522, 1529, 1637, 1654, 1757, 3075, 3145, 3148, 3173, 3175, 3176, 3198, 3204, 3217, 3232, 3245, 3797
Zero-point energy: 556.7 kJ/mol
Entropy at 298.15 K (vibrations below 60 cm^-1 counted as 60): 466.9 J/(mol K)
Rotational constants (GHz): 1.535, 0.336, 0.287

26
O=C(OCO)c1cccc(C2CC2)c1
H 4.684 0.048 -0.580
H -1.230 0.377 2.476
C -1.896 0.474 1.631
C 0.132 0.033 0.265
C 0.065 -0.062 -2.151
O 2.823 -0.667 -2.067
C 2.230 -0.438 -1.035
C -1.938 0.384 -0.889
C -3.309 -0.009 1.846
H -3.070 2.020 2.715
C 0.778 -0.146 -0.958
C -1.235 0.298 0.316
H -3.546 -0.450 2.801
H 0.585 -0.207 -3.086
H 4.327 -2.036 -1.231
O 2.835 -0.432 0.163
H -3.001 0.589 -0.880
C -3.027 1.460 1.794
H 4.599 -0.554 1.111
O 4.530 -1.982 -0.291
C 4.249 -0.688 0.095
H -3.801 -0.461 0.998
H -3.329 2.005 0.912
H -1.861 0.277 -3.027
H 0.701 -0.040 1.180
C -1.296 0.207 -2.109